## Conformers, calculated (isolated molecules, atoms numbered as in the SMILES, hydrogens last, ±0.004 eV)

### COC(=O)[C@H]1CN[C@](NN)([Si](C)(C)C)[C@@H](C(N)(F)F)C1

| conformer | shape | relative energy (eV) |
| --- | --- | --- |
| 1 | C1-O2-C3-O4 0°; O2-C3-C5-C6 -74°; N7-C8-N9-N10 -61°; C8-N9-N10-H29 69°; N7-C8-Si11-C12 29°; C3 on C5 equatorial; N9 on C8 axial; Si11 on C8 equatorial; C16 on C15 equatorial | 0.000 |
| 2 | C1-O2-C3-O4 0°; O2-C3-C5-C6 -127°; N7-C8-N9-N10 -45°; C8-N9-N10-H29 -91°; N7-C8-Si11-C12 -97°; C3 on C5 equatorial; N9 on C8 axial; Si11 on C8 equatorial; C16 on C15 equatorial; hydrogen bond N10-H···N7 2.21 Å | 0.099 |
| 3 | C1-O2-C3-O4 1°; O2-C3-C5-C6 -59°; N7-C8-N9-N10 -57°; C8-N9-N10-H29 -172°; N7-C8-Si11-C12 -95°; C3 on C5 equatorial; N9 on C8 axial; Si11 on C8 equatorial; C16 on C15 equatorial | 0.100 |
| 4 | C1-O2-C3-O4 0°; O2-C3-C5-C6 71°; N7-C8-N9-N10 -166°; C8-N9-N10-H29 83°; N7-C8-Si11-C12 -70°; C3 on C5 equatorial; N9 on C8 axial; Si11 on C8 equatorial; C16 on C15 equatorial | 0.172 |
| 5 | C1-O2-C3-O4 1°; O2-C3-C5-C6 -37°; N7-C8-N9-N10 60°; C8-N9-N10-H29 -43°; N7-C8-Si11-C12 139°; hydrogen bond N10-H···N7 2.18 Å | 0.184 |

### COC(=O)[C@H]1CN[C@@](NN)([Si](C)(C)C)[C@@H](C(N)(F)F)C1

| conformer | shape | relative energy (eV) |
| --- | --- | --- |
| 1 | C1-O2-C3-O4 -1°; O2-C3-C5-C6 163°; N7-C8-N9-N10 -67°; C8-N9-N10-H29 155°; N7-C8-Si11-C12 -33°; C3 on C5 equatorial; N9 on C8 equatorial; Si11 on C8 axial; C16 on C15 equatorial; hydrogen bond N9-H···N17 2.23 Å; hydrogen bond N10-H···N7 2.29 Å | 0.000 |
| 2 | C1-O2-C3-O4 3°; O2-C3-C5-C6 17°; N7-C8-N9-N10 173°; C8-N9-N10-H29 151°; N7-C8-Si11-C12 47°; C3 on C5 axial; N9 on C8 axial; Si11 on C8 equatorial; C16 on C15 axial; hydrogen bond N17-H···O4 2.10 Å | 0.115 |
| 3 | C1-O2-C3-O4 -1°; O2-C3-C5-C6 170°; N7-C8-N9-N10 -66°; C8-N9-N10-H29 150°; N7-C8-Si11-C12 -141°; C3 on C5 equatorial; N9 on C8 equatorial; Si11 on C8 axial; C16 on C15 equatorial; hydrogen bond N10-H···N7 2.28 Å | 0.129 |
| 4 | C1-O2-C3-O4 0°; O2-C3-C5-C6 159°; N7-C8-N9-N10 -65°; C8-N9-N10-H29 64°; N7-C8-Si11-C12 -149°; C3 on C5 equatorial; N9 on C8 equatorial; Si11 on C8 axial; C16 on C15 equatorial | 0.176 |
| 5 | C1-O2-C3-O4 1°; O2-C3-C5-C6 -62°; N7-C8-N9-N10 -56°; C8-N9-N10-H29 -143°; N7-C8-Si11-C12 84°; C3 on C5 equatorial; N9 on C8 equatorial; Si11 on C8 axial; C16 on C15 equatorial | 0.294 |

### C/N=N/CC=O

| conformer | shape | relative energy (eV) |
| --- | --- | --- |
| 1 | N2-N3-C4-C5 -131°; N3-C4-C5-O6 153° | 0.000 |
| 2 | N2-N3-C4-C5 106°; N3-C4-C5-O6 -13° | 0.026 |

### C/N=N\CC=O

| conformer | shape | relative energy (eV) |
| --- | --- | --- |
| 1 | N2-N3-C4-C5 173°; N3-C4-C5-O6 -156° | 0.000 |
| 2 | N2-N3-C4-C5 -92°; N3-C4-C5-O6 130° | 0.048 |